Proton affinity by substituent (computed, gas phase, 298.15 K, ±0.5 kcal/mol)

substituent: molecule | product | proton affinity (kcal/mol)
- carbamoyl: NC(=O)c1coc(N)n1 | NC(=O)c1coc(N)[nH+]1 | 217.8
- ethynyl: C#Cc1coc(N)n1 | C#Cc1coc(N)[nH+]1 | 219.4
- methylthio: CSc1coc(N)n1 | CSc1coc(N)[nH+]1 | 221.6
- vinyl: C=Cc1coc(N)n1 | C=Cc1coc(N)[nH+]1 | 221.9
- ethyl: CCc1coc(N)n1 | CCc1coc(N)[nH+]1 | 224.6